Computed isomers of C7H10N2O (isolated molecules, 298.15 K, ±0.8 kJ/mol)

isomer: relative enthalpy (kJ/mol)
N/C=C/C=C\C=C\C(N)=O: 0
N/C=C/C=C/C=C\C(N)=O: 2
N/C=C/C=C\C=C/C(N)=O: 10